# Computed electron affinities of radicals (gas phase, 298.15 K, from a machine-learned potential, ±0.02 eV)

radical: anion; electron affinity (eV)
CCOC1CCCC[C]1C(=O)O: CCOC1CCCC[C-]1C(=O)O; 1.998
[CH2]C(=O)c1ccc(Cl)[nH]1: [CH2-]C(=O)c1ccc(Cl)[nH]1; 2.229
C#C[CH]C(=O)N(C)CO: C#C[CH-]C(=O)N(C)CO; 2.252
[CH2]S(=O)(=O)c1cccc(CC)c1: [CH2-]S(=O)(=O)c1cccc(CC)c1; 2.341
C#CCC(=O)N(C)C[O]: C#CCC(=O)N(C)C[O-]; 2.768
CC(=O)C1=CC=C(Cl)[N]1: CC(=O)c1ccc(Cl)[n-]1; 3.056
[O]B(O)N=CC=Cc1ccccc1: [O-]B(O)N=CC=Cc1ccccc1; 3.060
[C]#CCC(=O)N(C)CO: [C-]#CCC(=O)N(C)CO; 3.383
CCOC1CCCCC1C([O])=O: CCOC1CCCCC1C(=O)[O-]; 3.444
C=CC=C(C([O])=O)C(=O)C=C: C=CC=C(C(=O)[O-])C(=O)C=C; 3.950